**Calculated isomers (isolated molecules, 298.15 K, ±0.011 eV)**

**C11H13N3O2**

isomer: ΔH relative to the lowest isomer listed (eV)
COc1cc2nnoc2c(/C=C\C(C)C)n1: 0.098
COc1cc2nnoc2c(/C=C/C(C)C)n1: 0.000

**C7H9FO**

CC#CC/C(O)=C/CF: 1.342
C#CC[C@@H](F)CC(C)=O: 0.859
C=C[C@@H]1CC[C@@H](F)C1=O: 0.000
CC#CC[C@@H](F)C(C)=O: 0.818
OC[C@H]1C=C[C@H](F)C=C1: 0.285
C#CC/C=C/[C@@H](O)CF: 1.695
CC(=O)[C@@H]1C=C(CF)C1: 0.812
F[C@@H]1CCC=C1[C@@H]1CO1: 0.824
FC/C=C/C=C/[C@@H]1CO1: 1.567
CC#C[C@@H](C=O)CCF: 1.140
O[C@H]1C=C[C@H](CF)C=C1: 0.278
C=C(/C=C/F)CC(C)=O: 0.304

**C10H14O2**

C=CC[C@@H]1C[C@@H]1/C=C/OC(C)=O: 0.078
C=CC[C@@H]1C[C@H]1/C=C\OC(C)=O: 0.000
C=CC[C@@H]1C[C@H]1/C=C/OC(C)=O: 0.027
C=CC[C@@H]1C[C@@H]1/C=C\OC(C)=O: 0.051